Enthalpies of isomers (calculated, isolated molecules, 298.15 K)

C11H10FN (±0.2 kcal/mol):

isomer	relative enthalpy (kcal/mol)
C/C(=C\c1ccc(C#N)cc1)CF	0.0
C/C(=C/c1ccc(C#N)cc1)CF	0.2

C8H11NO (±0.5 kcal/mol):

isomer	relative enthalpy (kcal/mol)
C=C(C)c1cc(CC)on1	0.0
N#CC/C=C(\CO)C1CC1	6.7

C10H20S (±0.2 kcal/mol):

isomer	relative enthalpy (kcal/mol)
CS[C@H]1CCC[C@@H](C(C)C)C1	0.0
CS[C@H]1CCC[C@H](C(C)C)C1	0.8

C6H7ClO3 (±0.2 kcal/mol):

isomer	relative enthalpy (kcal/mol)
CC(=O)[C@H]1C[C@H](Cl)OC1=O	0.0
CC(=O)[C@H]1C[C@@H](Cl)OC1=O	1.5

C16H30N2O2S (±0.3 kcal/mol):

isomer	relative enthalpy (kcal/mol)
COC(=O)C[C@H](C)C[C@@H](C)[C@H]1CC[C@@H]2CCNCN[C@H]2S1	0.0
COC(=O)C[C@H](C)C[C@@H](C)[C@H]1CC[C@@H]2CCNCN[C@@H]2S1	1.8
COC(=O)C[C@H](C)C[C@H](C)[C@@H]1CC[C@H]2CCNCN[C@H]2S1	3.3
COC(=O)C[C@H](C)C[C@H](C)[C@H]1CC[C@H]2CCNCN[C@H]2S1	4.8

C11H16 (±0.2 kcal/mol):

isomer	relative enthalpy (kcal/mol)
C=C(C#CC)/C=C/C(C)(C)C	0.0
C=C(C#CC)/C=C\C(C)(C)C	8.1

C11H19N (±0.2 kcal/mol):

isomer	relative enthalpy (kcal/mol)
C1CC[C@]23CCC[C@H]2CN[C@@H]3C1	0.0
C1CC[C@]23CCC[C@H]2CN[C@H]3C1	3.3
C1CC[C@]23CCC[C@@H]2CN[C@@H]3C1	10.5
C1CC[C@]23CCC[C@@H]2CN[C@H]3C1	34.8

C9H17NOS (±0.2 kcal/mol):

isomer	relative enthalpy (kcal/mol)
C1C[C@H]2CCOCS[C@H]2CCN1	0.0
C1C[C@H]2CCOCS[C@@H]2CCN1	0.5